## Conformers (calculated, isolated molecules, atoms numbered as in the SMILES, hydrogens last, machine-learned potential, ±0.4 kJ/mol)

### COC(=O)[C@@H]1CO[C@H](Cc2ccccc2)C1

conformer: shape | energy above the lowest (kJ/mol)
1: C1-O2-C3-O4 1°; O2-C3-C5-C6 165°; O7-C8-C9-C10 -69°; C8-C9-C10-C11 -110° | 0.0
2: C1-O2-C3-O4 -1°; O2-C3-C5-C6 -69°; O7-C8-C9-C10 175°; C8-C9-C10-C11 105° | 1.8
3: C1-O2-C3-O4 0°; O2-C3-C5-C6 -71°; O7-C8-C9-C10 -61°; C8-C9-C10-C11 79° | 5.0
4: C1-O2-C3-O4 0°; O2-C3-C5-C6 -64°; O7-C8-C9-C10 -61°; C8-C9-C10-C11 -99° | 5.1
5: C1-O2-C3-O4 1°; O2-C3-C5-C6 -164°; O7-C8-C9-C10 -179°; C8-C9-C10-C11 102° | 5.7

### COC(=O)[C@@H]1CO[C@@H](Cl)C1

1: C1-O2-C3-O4 -1°; O2-C3-C5-C6 -74° | 0.0
2: C1-O2-C3-O4 1°; O2-C3-C5-C6 -161° | 0.4
3: C1-O2-C3-O4 1°; O2-C3-C5-C6 115° | 8.5

### COC(=O)[C@@H]1CO[C@H](Cl)C1

1: C1-O2-C3-O4 2°; O2-C3-C5-C6 160° | 0.0
2: C1-O2-C3-O4 -1°; O2-C3-C5-C6 -45° | 0.8
3: C1-O2-C3-O4 -1°; O2-C3-C5-C6 -40° | 1.0

### COC(=O)[C@@H]1CO[C@@H](N(C)C)C1

1: C1-O2-C3-O4 0°; O2-C3-C5-C6 -116°; O7-C8-N9-C10 61° | 0.0
2: C1-O2-C3-O4 0°; O2-C3-C5-C6 -116°; O7-C8-N9-C10 60° | 0.0
3: C1-O2-C3-O4 -1°; O2-C3-C5-C6 -70°; O7-C8-N9-C10 53° | 0.5
4: C1-O2-C3-O4 -1°; O2-C3-C5-C6 -73°; O7-C8-N9-C10 -176° | 4.4
5: C1-O2-C3-O4 0°; O2-C3-C5-C6 179°; O7-C8-N9-C10 -70° | 7.6

### COC(=O)[C@@H]1CO[C@@H](NC(C)=O)C1

1: C1-O2-C3-O4 1°; O2-C3-C5-C6 -134°; O7-C8-N9-C10 -164°; C8-N9-C10-C11 169° | 0.0
2: C1-O2-C3-O4 1°; O2-C3-C5-C6 -154°; O7-C8-N9-C10 -165°; C8-N9-C10-C11 170° | 0.2
3: C1-O2-C3-O4 2°; O2-C3-C5-C6 91°; O7-C8-N9-C10 61°; C8-N9-C10-C11 -171° | 3.0
4: C1-O2-C3-O4 0°; O2-C3-C5-C6 63°; O7-C8-N9-C10 -165°; C8-N9-C10-C11 171° | 3.4
5: C1-O2-C3-O4 2°; O2-C3-C5-C6 -166°; O7-C8-N9-C10 -166°; C8-N9-C10-C11 176° | 6.3

### COC(=O)[C@@H]1CO[C@H](NC(C)=O)C1

1: C1-O2-C3-O4 -1°; O2-C3-C5-C6 -82°; O7-C8-N9-C10 97°; C8-N9-C10-C11 -172°; hydrogen bond N9-H···O4 2.16 Å | 0.0
2: C1-O2-C3-O4 1°; O2-C3-C5-C6 -180°; O7-C8-N9-C10 166°; C8-N9-C10-C11 -178° | 5.5
3: C1-O2-C3-O4 1°; O2-C3-C5-C6 -174°; O7-C8-N9-C10 164°; C8-N9-C10-C11 -180° | 5.5
4: C1-O2-C3-O4 -1°; O2-C3-C5-C6 -72°; O7-C8-N9-C10 72°; C8-N9-C10-C11 17°; hydrogen bond N9-H···O4 2.21 Å | 7.8
5: C1-O2-C3-O4 -5°; O2-C3-C5-C6 -30°; O7-C8-N9-C10 -77°; C8-N9-C10-C11 177° | 11.0